Calculated vibrations (gas phase, harmonic)

CC(C)(C)/C=C/C=C/C=C\CC(=O)O, C12H18O2:

Frequencies (harmonic, cm-1): 11, 26, 38, 45, 77, 102, 128, 182, 206, 227, 237, 256, 285, 305, 308, 349, 355, 399, 427, 463, 476, 491, 526, 562, 606, 652, 681, 738, 781, 840, 893, 909, 945, 946, 949, 960, 962, 965, 995, 1023, 1024, 1050, 1051, 1139, 1157, 1171, 1216, 1228, 1243, 1251, 1277, 1298, 1313, 1327, 1338, 1343, 1397, 1399, 1401, 1426, 1451, 1454, 1486, 1491, 1494, 1510, 1510, 1526, 1636, 1690, 1694, 1823, 3024, 3026, 3026, 3031, 3100, 3103, 3103, 3107, 3108, 3111, 3111, 3114, 3141, 3152, 3159, 3162, 3195, 3772
Zero-point energy: 7.481 eV
Entropy at 298.15 K (vibrations below 60 cm^-1 counted as 60): 537.2 J/(mol K)
Rotational constants (GHz): 1.930, 0.161, 0.154

CC(C)(C)/C=C/C=C\C=C\CC(=O)O, C12H18O2:

Frequencies (harmonic, cm-1): 21, 26, 32, 61, 76, 116, 144, 171, 182, 231, 238, 280, 281, 307, 315, 342, 351, 373, 411, 436, 504, 515, 526, 550, 626, 654, 678, 765, 784, 838, 870, 894, 946, 948, 950, 959, 962, 963, 994, 1014, 1033, 1050, 1066, 1110, 1150, 1171, 1210, 1230, 1243, 1263, 1291, 1306, 1313, 1324, 1330, 1356, 1397, 1400, 1409, 1426, 1452, 1459, 1486, 1491, 1494, 1510, 1510, 1526, 1630, 1693, 1702, 1821, 3024, 3025, 3030, 3030, 3100, 3101, 3102, 3106, 3107, 3110, 3110, 3113, 3148, 3157, 3168, 3170, 3186, 3771
Zero-point energy: 7.485 eV
Entropy at 298.15 K (vibrations below 60 cm^-1 counted as 60): 536.3 J/(mol K)
Rotational constants (GHz): 1.526, 0.180, 0.171